# Bonds broken and formed (computed, gas phase, 298.15 K, bond dissociation enthalpies in kJ/mol, ±2 kJ/mol)

N#Cc1csc(F)n1 + water, O → N#Cc1csc(O)n1 + hydrogen fluoride, F
Broken: C-F in N#Cc1csc(F)n1 515, O-H in water, O 496
Formed: C-O in N#Cc1csc(O)n1 479, F-H in hydrogen fluoride, F 570
ΔH = 1011 - 1049 = -38 kJ/mol

NCNc1cccc(Cl)c1 + hydrogen peroxide, OO → NCNc1cc(O)cc(Cl)c1 + water, O
Broken: C-H in NCNc1cccc(Cl)c1 471, O-O in hydrogen peroxide, OO 210
Formed: C-O in NCNc1cc(O)cc(Cl)c1 465, H-O in water, O 496
ΔH = 681 - 961 = -280 kJ/mol